Computed isomers (isolated molecules, 298.15 K)

**C15H27NS2 (±0.3 kcal/mol)**

isomer: relative enthalpy (kcal/mol)
C1CNC[C@H](C[C@H]2CCCC[C@@H]3CSCS[C@@H]32)C1: 0.0
C1CNC[C@H](C[C@@H]2CCCC[C@H]3CSCS[C@H]32)C1: 2.1
C1CNC[C@H](C[C@H]2CCCC[C@H]3CSCS[C@H]32)C1: 4.6
C1CNC[C@H](C[C@H]2CCCC[C@H]3CSCS[C@@H]32)C1: 5.2

**C6H12N2O4 (±0.5 kcal/mol)**

CN(C)COC(=O)NCC(=O)O: 0.0
COC[C@H](N)C(=O)NCC(=O)O: 4.4
CO[C@H](N)C(=O)OCNC(C)=O: 9.5
C[C@H](C[N+](=O)[O-])OC(=O)CCN: 68.3
CN(C)[C@]1(C(=O)O)C[C@@H](N)OO1: 72.9
CC(=O)OCCCCN[N+](=O)[O-]: 79.1

**C5H9ClN2O2 (±0.2 kcal/mol)**

CN(C)CC(=O)O/N=C\Cl: 0.0
CN(C)CC(=O)O/N=C/Cl: 2.2

**C7H8S (±0.18 kcal/mol)**

C#CCC(=C)/C=C/S: 0.0
C#CCC(=C)/C=C\S: 2.3